# Enthalpies of isomers, calculated (gas phase, 298.15 K)

## C4H7BrO2S (±0.18 kcal/mol)

isomer: ΔH relative to the lowest isomer listed (kcal/mol)
C[S@@](=O)CO/C=C/Br: 2.1
C[S@@](=O)CO/C=C\Br: 0.0

## C14H15F3O (±0.8 kcal/mol)

FC(F)(F)c1ccc(CO/C=C/C2CCC2)cc1: 23.4
FC(F)(F)c1ccc(/C=C\OCC2CCC2)cc1: 19.9
O=C[C@@H](Cc1ccc(C(F)(F)F)cc1)C1CCC1: 5.2
O=C(Cc1ccc(C(F)(F)F)cc1)CC1CCC1: 0.0

## C8H11N3OS (±0.6 kcal/mol)

CCOCCCC#Cc1nnsn1: 73.2
CS[C@@H]1CC[C@H]1/C=N/c1ncon1: 62.2
c1cnnc(OC[C@@H]2CNSC2)c1: 46.2
C(=N\c1cc[nH]n1)/[C@@H]1COCSC1: 39.7
Sc1cnnc2c1CCCNCO2: 38.2
CC(C)(C)C(=O)c1cnc(S)nn1: 32.0
O=C(Nc1nncs1)C1CCCC1: 9.2
N[C@@H](C(=O)NCS)c1ccncc1: 0.0

## C8H16ClFN2O2S3 (±0.3 kcal/mol)

CS[C@@H]([C@@H]1[C@H](S)CS[C@H](Cl)[C@@]1(N)NO)[C@@H](O)F: 4.7
CS[C@@H]([C@@H]1[C@@H](S)CS[C@@H](Cl)[C@@]1(N)NO)[C@H](O)F: 2.7
CS[C@@H]([C@@H]1[C@@H](S)CS[C@@H](Cl)[C@@]1(N)NO)[C@@H](O)F: 2.0
CS[C@@H]([C@@H]1[C@@H](S)CS[C@H](Cl)[C@@]1(N)NO)[C@@H](O)F: 0.0

## C12H14FNO2 (±0.3 kcal/mol)

CN(C)CC(=O)/C=C(/O)c1ccc(F)cc1: 13.7
CN(C)CC(=O)/C=C(\O)c1ccc(F)cc1: 0.0

## C10H16O (±0.2 kcal/mol)

CC/C=C/C=C\C=C/CCO: 3.9
CC/C=C/C=C\C=C\CCO: 2.7
CC/C=C/C=C/C=C\CCO: 0.8
CC/C=C/C=C/C=C/CCO: 0.0

## C7H15NO4S2 (±0.6 kcal/mol)

CS(=O)(=O)[C@@H]1CC[C@@H](S(C)(=O)=O)NC1: 3.6
CS(=O)(=O)[C@@H]1CCC[C@H](S(C)(=O)=O)N1: 2.5
CS(=O)(=O)C1CCN(S(C)(=O)=O)CC1: 0.0

## C15H12N6O3 (±1 kcal/mol)

N#Cc1nncc(Oc2c(OCO)cc(NN)c3ccccc23)n1: 63.1
COC(=O)c1cc(CO)cc2cnnc(/C=N/c3cncnn3)c12: 55.5
O=C(Nc1nc2cccc(OCc3cc[nH]n3)c2[nH]1)c1cnco1: 0.0